Conformers, calculated (isolated molecules, atoms numbered as in the SMILES, hydrogens last, ±0.1 kcal/mol):

C=C[C@@H]1CN(S(C)(=O)=O)CCO1

conformer: shape | relative energy (kcal/mol)
1: C1-C2-C3-C4 117°; C4-N5-S6-C7 -70°; C2 on C3 equatorial; S6 on N5 equatorial | 0.00
2: C1-C2-C3-C4 -6°; C4-N5-S6-C7 69°; C2 on C3 axial; S6 on N5 equatorial | 1.40
3: C1-C2-C3-C4 119°; C4-N5-S6-C7 142°; C2 on C3 equatorial; S6 on N5 equatorial | 1.77
4: C1-C2-C3-C4 117°; C4-N5-S6-C7 85°; C2 on C3 equatorial; S6 on N5 equatorial | 1.83
5: C1-C2-C3-C4 119°; C4-N5-S6-C7 79°; C2 on C3 equatorial; S6 on N5 axial | 2.33

O=C(O)N(C(F)F)[N+](=O)[O-]

1: O1-C2-O3-H11 -180°; O1-C2-N4-C5 0°; C2-N4-C5-F6 -120°; C2-N4-N8-O9 179°; hydrogen bond O3-H···O10 1.65 Å | 0.00
2: O1-C2-O3-H11 -179°; O1-C2-N4-C5 -1°; C2-N4-C5-F6 64°; C2-N4-N8-O9 17°; hydrogen bond O3-H···O9 1.68 Å | 2.47
3: O1-C2-O3-H11 1°; O1-C2-N4-C5 16°; C2-N4-C5-F6 93°; C2-N4-N8-O9 48° | 2.98
4: O1-C2-O3-H11 -5°; O1-C2-N4-C5 -13°; C2-N4-C5-F6 67°; C2-N4-N8-O9 -11° | 4.49
5: O1-C2-O3-H11 178°; O1-C2-N4-C5 3°; C2-N4-C5-F6 170°; C2-N4-N8-O9 124°; hydrogen bond O3-H···O10 1.81 Å | 5.82

CN(C)[C@@H]1CCCc2ccccc21

1: C1-N2-C4-C5 59° | 0.00
2: C1-N2-C4-C5 60° | 1.09
3: C1-N2-C4-C5 178° | 1.53
4: C1-N2-C4-C5 -142° | 2.99
5: C1-N2-C4-C5 -161° | 3.82

C#CC[C@@H](CC=O)Cc1ccncc1

1: C2-C3-C4-C5 -62°; C3-C4-C5-C6 -69°; C4-C5-C6-O7 -4°; C3-C4-C8-C9 58°; C4-C8-C9-C10 74° | 0.00
2: C2-C3-C4-C5 179°; C3-C4-C5-C6 -169°; C4-C5-C6-O7 5°; C3-C4-C8-C9 -66°; C4-C8-C9-C10 84° | 0.72
3: C2-C3-C4-C5 58°; C3-C4-C5-C6 65°; C4-C5-C6-O7 0°; C3-C4-C8-C9 -178°; C4-C8-C9-C10 107° | 0.75
4: C2-C3-C4-C5 176°; C3-C4-C5-C6 -71°; C4-C5-C6-O7 -4°; C3-C4-C8-C9 173°; C4-C8-C9-C10 -66° | 1.09
5: C2-C3-C4-C5 62°; C3-C4-C5-C6 -167°; C4-C5-C6-O7 -115°; C3-C4-C8-C9 64°; C4-C8-C9-C10 71° | 1.95

OCc1ccc(C#Cc2cnsn2)nn1

1: H16-O1-C2-C3 1°; O1-C2-C3-C4 179°; hydrogen bond O1-H···N15 1.99 Å | 0.00
2: H16-O1-C2-C3 180°; O1-C2-C3-C4 0° | 1.13
3: H16-O1-C2-C3 66°; O1-C2-C3-C4 75° | 1.66

CSc1cccc2ccc(N(C)C)cc12

1: C1-S2-C3-C4 107°; C9-C10-N11-C12 50° | 0.00
2: C1-S2-C3-C4 -106°; C9-C10-N11-C12 36° | 0.12
3: C1-S2-C3-C4 105°; C9-C10-N11-C12 -24° | 0.12